Calculated positions (Å), displacements from the relaxed shape (Å), forces (eV/Å, ±0.009) and work on the way back, half of force times distance (eV), distorted molecules. Atoms in the order of the SMILES, hydrogens last

## CC(C)/C=C/Cc1ccc(C#N)cc1

29
positions, displacements, forces, work
C -2.672 1.293 1.559 0.044 0.004 -0.049 -1.905 -1.641 3.780 0.138
C -2.646 0.214 0.528 0.045 0.035 -0.033 -3.488 -2.117 1.527 0.141
C -2.904 -1.212 1.252 0.054 -0.037 0.037 -3.585 0.938 -0.694 0.127
C -1.407 0.142 -0.115 -0.034 -0.020 0.038 2.124 1.058 -5.139 0.144
C -1.171 0.403 -1.455 0.046 0.044 0.006 -3.008 -1.111 3.829 0.082
C 0.012 0.372 -2.218 -0.080 0.022 -0.011 4.357 -0.507 1.318 0.187
C 1.287 0.063 -1.345 -0.002 -0.026 -0.006 -3.259 2.164 -1.868 0.019
C 1.691 -1.169 -1.147 -0.035 0.047 -0.038 2.252 -4.172 1.513 0.166
C 2.824 -1.404 -0.255 0.016 0.065 0.023 -2.378 -4.363 -2.216 0.186
C 3.474 -0.458 0.392 0.007 -0.053 0.053 -1.115 4.916 -0.428 0.146
C 4.551 -0.702 1.216 -0.036 -0.045 0.018 2.196 -0.343 1.401 0.019
N 5.504 -0.831 1.868 0.012 0.030 -0.025 -0.361 -0.046 -0.109 0.001
C 3.041 0.937 0.174 0.001 0.032 0.055 -3.950 -6.277 -3.501 0.199
C 1.912 1.089 -0.713 -0.045 -0.052 0.002 3.386 2.912 2.878 0.149
H -2.577 2.211 1.108 -0.022 -0.054 -0.045 0.709 2.297 -0.720 0.054
H -1.963 1.104 2.440 -0.033 -0.026 0.091 -0.518 0.450 -1.543 0.068
H -3.702 1.323 2.110 -0.031 0.016 -0.023 1.541 -0.162 -1.084 0.013
H -3.468 0.390 -0.216 0.008 0.016 -0.040 0.547 -0.222 0.651 0.013
H -2.992 -1.989 0.439 -0.018 -0.014 -0.036 0.167 0.641 1.059 0.025
H -2.137 -1.473 1.976 0.041 -0.068 0.034 -0.014 0.116 -0.004 0.004
H -4.037 -1.142 1.815 -0.124 0.029 0.075 3.251 -0.314 -1.404 0.259
H -0.609 -0.063 0.493 -0.108 -0.039 0.023 2.162 -0.463 1.473 0.091
H -2.056 0.501 -2.025 0.040 -0.043 0.046 -1.015 0.475 -0.621 0.045
H 0.031 -0.361 -2.973 -0.012 0.044 0.024 -0.405 -0.901 -1.135 0.031
H 0.200 1.310 -2.663 -0.014 0.000 0.053 0.094 1.163 -0.784 0.021
H 1.166 -2.039 -1.601 -0.048 0.001 -0.017 0.616 0.747 0.388 0.018
H 3.149 -2.471 -0.094 0.003 0.010 0.010 -0.460 1.219 -0.274 -0.004
H 3.570 1.661 0.557 0.014 -0.063 -0.041 2.349 3.981 2.026 0.150
H 1.627 2.138 -0.827 0.004 -0.019 0.057 -0.291 -0.440 -0.318 0.005

Sum of the work: 2.497 eV. Energy above the relaxed shape: 2.513 eV

## C=C(/C=C\O)c1ccco1

18
positions, displacements, forces, work
C -1.236 -1.453 -0.694 -0.032 0.003 -0.030 1.985 4.012 -0.343 0.021
C -0.398 -0.314 -0.511 -0.028 0.089 0.054 -2.202 -3.765 -1.483 0.177
C -0.387 0.746 -1.525 -0.020 0.038 0.005 1.268 -1.851 1.861 0.043
C -1.431 1.319 -2.015 0.040 -0.009 -0.051 -4.455 -0.566 1.567 0.127
O -2.757 1.021 -1.547 -0.012 -0.030 0.058 1.625 1.764 -2.082 0.097
C 0.617 -0.327 0.493 0.029 -0.033 -0.031 0.784 2.258 0.850 0.039
C 1.430 0.739 0.878 0.014 0.022 -0.032 0.771 -2.582 1.593 0.048
C 2.191 0.263 2.060 0.071 0.017 -0.002 -3.522 -1.982 -2.071 0.140
C 1.621 -1.008 2.293 -0.046 0.003 0.007 2.674 2.758 0.208 0.057
O 0.777 -1.367 1.357 0.041 -0.006 -0.004 -1.561 -0.200 -1.167 0.029
H -1.837 -1.576 -1.568 0.022 -0.013 -0.051 -0.308 0.132 -0.296 -0.003
H -1.250 -2.163 0.043 -0.050 0.077 -0.036 0.016 -1.798 1.508 0.097
H 0.565 1.023 -1.803 -0.019 -0.064 0.072 1.775 0.887 -0.881 0.077
H -1.421 2.125 -2.665 0.002 -0.031 -0.011 -0.121 1.174 -1.220 0.012
H -2.698 0.310 -0.936 0.026 -0.031 0.015 0.270 -0.933 0.844 -0.024
H 1.547 1.660 0.385 0.048 -0.019 -0.054 -0.053 0.820 -0.435 -0.003
H 2.919 0.783 2.592 0.061 0.013 -0.049 0.911 0.546 0.857 -0.010
H 1.872 -1.745 2.999 -0.025 0.012 -0.025 0.144 -0.676 0.689 0.014

Sum of the work: 0.936 eV. Energy above the relaxed shape: 0.963 eV

## O[C@@H](Cc1ccncc1)c1cccs1

25
positions, displacements, forces, work
O 1.407 1.376 -2.495 0.000 0.000 0.000 0.013 -0.021 0.026 0.000
C 0.639 1.037 -1.348 0.000 0.000 0.000 -0.062 0.049 0.028 0.000
C -0.265 -0.118 -1.785 0.000 0.000 0.000 -0.003 0.021 0.023 0.000
C -1.234 -0.508 -0.709 0.000 0.000 0.000 0.009 0.001 -0.022 0.000
C -2.477 0.110 -0.602 0.000 0.000 0.000 0.006 0.008 -0.002 0.000
C -3.326 -0.242 0.440 0.000 0.000 0.000 0.004 -0.010 -0.002 0.000
N -3.024 -1.153 1.368 0.000 0.000 0.000 0.004 -0.003 0.007 0.000
C -1.831 -1.743 1.259 0.000 0.000 0.000 0.023 0.001 -0.021 0.000
C -0.913 -1.460 0.255 0.000 0.000 0.000 -0.028 -0.003 0.023 0.000
C 1.502 0.686 -0.177 0.000 0.000 0.000 0.144 0.012 0.582 0.000
C 1.340 1.061 1.127 0.000 0.000 0.000 0.758 -0.237 1.863 0.000
C 2.298 0.486 2.126 0.005 0.021 0.127 -0.062 -2.190 -11.542 0.756
C 3.162 -0.349 1.332 0.000 0.000 0.000 -1.078 1.271 2.175 0.000
S 2.830 -0.399 -0.348 0.000 0.000 0.000 0.006 0.091 0.576 0.000
H 2.070 2.018 -2.229 0.000 0.000 0.000 0.001 0.012 -0.004 0.000
H 0.006 1.879 -1.046 0.000 0.000 0.000 0.002 -0.009 -0.002 0.000
H -0.799 0.207 -2.678 0.000 0.000 0.000 0.006 -0.008 -0.006 0.000
H 0.371 -0.960 -2.060 0.000 0.000 0.000 0.002 -0.020 -0.006 0.000
H -2.786 0.853 -1.325 0.000 0.000 0.000 -0.003 -0.001 0.004 0.000
H -4.297 0.227 0.533 0.000 0.000 0.000 -0.009 0.007 0.002 0.000
H -1.595 -2.481 2.016 0.000 0.000 0.000 -0.005 0.000 -0.002 0.000
H 0.041 -1.969 0.230 0.000 0.000 0.000 0.004 -0.004 0.004 0.000
H 0.554 1.728 1.449 0.000 0.000 0.000 -0.123 0.070 -0.149 0.000
H 2.337 0.640 3.062 0.000 0.000 0.000 0.277 1.075 6.585 0.000
H 3.993 -0.904 1.733 0.000 0.000 0.000 0.114 -0.114 -0.139 0.000

Sum of the work: 0.756 eV. Energy above the relaxed shape: 0.717 eV

## C=CC/C=N\C(=O)CCN

22
positions, displacements, forces, work
C -0.861 -0.950 -2.145 0.029 0.022 0.012 -0.627 0.163 -1.116 0.014
C -1.716 0.005 -1.750 0.027 0.021 0.046 -0.985 0.626 -2.423 0.062
C -1.961 0.386 -0.330 0.035 0.027 0.033 -2.153 0.701 -0.237 0.032
C -1.407 1.813 -0.050 0.071 0.068 0.039 -7.129 -2.323 -4.033 0.411
N -0.497 2.046 0.665 -0.040 -0.002 0.063 6.820 1.716 2.929 0.046
C 0.366 1.075 1.132 0.067 0.021 -0.105 -5.445 -0.683 8.551 0.639
O 0.068 0.635 2.347 0.054 0.008 0.012 1.409 1.432 -4.579 -0.016
C 1.475 0.628 0.460 -0.062 -0.016 -0.015 6.007 -0.177 -2.104 0.169
C 2.148 -0.651 1.046 -0.018 -0.040 -0.004 -1.667 2.197 2.879 0.035
N 1.183 -1.700 0.978 -0.030 0.022 0.002 0.553 -2.672 0.169 0.038
H -0.385 -1.546 -1.398 -0.049 -0.010 0.017 0.569 -0.315 0.237 0.010
H -0.717 -1.197 -3.232 0.011 0.011 -0.033 -0.150 0.309 1.346 0.021
H -2.316 0.557 -2.592 -0.038 0.010 -0.038 1.212 -0.828 1.789 0.061
H -1.570 -0.370 0.326 -0.049 -0.008 0.025 0.563 -0.054 0.382 0.009
H -3.121 0.366 -0.120 -0.051 0.014 0.039 2.082 0.380 -0.427 0.059
H -2.031 2.626 -0.477 -0.019 0.058 0.083 0.406 -0.305 0.277 0.001
H 1.285 0.524 -0.606 0.024 0.033 -0.036 -0.066 -0.138 -0.147 0.000
H 2.286 1.459 0.526 0.053 -0.026 0.023 -1.302 -0.976 -0.189 0.024
H 2.455 -0.427 2.153 -0.053 -0.017 0.085 -0.371 -0.157 -1.896 0.069
H 3.002 -0.945 0.540 -0.037 -0.078 0.088 1.620 -0.118 -1.293 0.082
H 0.573 -1.608 1.781 0.030 0.010 0.054 -0.089 -0.163 -0.047 0.003
H 1.718 -2.611 1.082 0.027 -0.013 -0.053 -1.254 1.384 -0.065 0.024

Sum of the work: 1.794 eV. Energy above the relaxed shape: 1.818 eV